**Geometry and vibrations, computed (isolated molecules, Å, at the energy minimum)**

COc1cc([C@H](C)CC(F)F)c(C)nn1, C10H14F2N2O:

29
C10H14F2N2O
C 0.89 -1.16 -2.28
H -0.04 -2.17 -0.12
C 1.35 -1.25 1.23
C -0.83 1.06 0.25
C -0.04 -1.32 0.57
C 0.25 0.01 -1.59
C 1.76 -2.55 1.87
O -1.49 3.28 -0.08
H 0.17 -1.97 -2.41
H -2.05 5.18 -0.36
H -1.09 -0.79 2.40
N -0.44 2.21 -1.82
H 2.12 -1.00 0.49
H 1.36 -0.47 1.99
C -0.23 -0.06 -0.25
H -0.56 4.73 -1.23
F 1.82 -3.53 0.93
H 1.24 -0.83 -3.25
H 1.11 -2.89 2.67
H -2.12 -1.46 1.13
H -1.06 -2.52 2.05
F 3.01 -2.42 2.39
H 1.73 -1.55 -1.71
C -1.14 -1.53 1.59
N 0.14 1.11 -2.32
C -1.56 4.41 -0.94
H -2.13 4.18 -1.83
H -1.24 1.12 1.25
C -0.90 2.18 -0.59

Vibrational wavenumbers, cm⁻¹: 30, 36, 63, 101, 103, 143, 168, 173, 192, 210, 241, 248, 268, 298, 353, 375, 417, 444, 468, 497, 511, 566, 586, 617, 677, 758, 767, 773, 868, 900, 913, 952, 992, 1018, 1049, 1059, 1070, 1114, 1120, 1143, 1157, 1169, 1185, 1193, 1219, 1240, 1262, 1306, 1337, 1367, 1373, 1404, 1410, 1414, 1420, 1444, 1454, 1482, 1489, 1493, 1500, 1506, 1509, 1512, 1514, 1587, 1655, 3041, 3042, 3052, 3059, 3073, 3096, 3104, 3114, 3117, 3127, 3139, 3156, 3172, 3209
Zero-point energy: 147.8 kcal/mol
Entropy at 298.15 K (vibrations below 60 cm^-1 counted as 60): 516.0 J/(mol K)
Rotational constants (GHz): 1.179, 0.283, 0.257

COc1cc(/C(CSc2nnsn2)=N\O)c(S)cc1/C=N/O, C11H11N5O3S3:

33
C11H11N5O3S3
C 0.91 -1.57 -0.12
C 1.80 -0.64 -0.64
H -0.09 3.13 -1.37
O 1.79 -4.79 -1.45
H 2.96 1.29 -2.22
S -2.19 2.78 -0.28
H 0.35 -3.70 0.06
C -2.05 -1.64 1.99
C 0.64 1.15 0.46
N 1.87 -3.40 -1.30
N 0.80 3.30 1.64
H -2.61 -2.54 2.24
S 2.77 1.92 -1.06
N -3.08 0.35 -0.96
H -1.71 -1.16 2.91
H 2.61 -1.00 -1.28
H 2.47 -4.97 -2.10
C 1.67 0.71 -0.38
C -2.12 1.30 -1.21
S -1.56 -0.47 -2.63
N -2.90 -0.70 -1.69
C 0.39 2.60 0.65
C -0.45 3.31 -0.36
O 1.56 2.54 2.53
C -0.23 0.22 1.04
H -0.46 4.37 -0.15
H -1.01 0.58 1.69
N -1.21 1.02 -2.12
C 1.01 -3.00 -0.44
O -0.95 -2.08 1.21
H -2.68 -0.96 1.43
H 1.81 3.19 3.18
C -0.11 -1.13 0.74

Vibrational wavenumbers, cm⁻¹: 22, 29, 35, 52, 63, 65, 80, 95, 109, 113, 124, 130, 149, 174, 195, 231, 238, 258, 279, 304, 316, 327, 347, 360, 385, 412, 417, 434, 443, 457, 483, 526, 540, 572, 595, 638, 641, 688, 705, 715, 727, 748, 756, 816, 864, 867, 874, 898, 914, 945, 971, 981, 988, 996, 1012, 1078, 1136, 1161, 1186, 1187, 1193, 1216, 1259, 1266, 1275, 1280, 1286, 1305, 1340, 1394, 1421, 1421, 1446, 1451, 1489, 1509, 1516, 1530, 1596, 1644, 1675, 1701, 2706, 3029, 3083, 3105, 3151, 3165, 3166, 3199, 3221, 3835, 3842
Zero-point energy: 140.9 kcal/mol
Entropy at 298.15 K (vibrations below 60 cm^-1 counted as 60): 660.9 J/(mol K)
Rotational constants (GHz): 0.283, 0.207, 0.168

COc1cc(/C(CSc2nnsn2)=N\O)c(S)cc1/C=N\O, C11H11N5O3S3:

33
C11H11N5O3S3
O 0.96 -3.79 -1.37
H 1.33 -0.23 -3.63
H 1.89 -1.72 -1.72
C 1.31 -2.93 0.67
C -0.41 -0.33 3.34
H -1.32 3.66 -1.81
N 0.82 3.57 -0.65
S -2.33 -1.72 -0.83
H -1.36 0.03 2.95
C 0.16 2.49 -0.83
H 0.23 0.51 3.61
H 2.44 4.20 0.02
C 0.54 -0.65 1.20
H 1.51 -3.11 1.71
H -0.59 -0.95 4.22
N -2.12 -0.20 -1.32
H 0.92 -4.69 -1.71
S 1.59 0.90 -2.97
N 1.27 -4.01 -0.02
C 0.61 1.13 -0.43
C 1.09 -1.54 0.25
N -3.07 -0.08 0.77
O 2.05 3.32 -0.03
C 0.32 0.68 0.86
S -2.53 2.30 -0.32
C -2.56 0.56 -0.34
H -1.28 1.95 -2.33
N -3.02 -1.36 0.62
H -0.13 1.36 1.56
C 1.43 -1.05 -1.01
C 1.18 0.27 -1.36
O 0.24 -1.18 2.40
C -1.18 2.63 -1.49

Vibrational wavenumbers, cm⁻¹: 22, 30, 36, 50, 59, 69, 78, 98, 115, 124, 131, 137, 174, 176, 201, 236, 239, 263, 274, 309, 320, 336, 361, 366, 410, 432, 435, 445, 457, 464, 524, 541, 557, 579, 601, 644, 670, 696, 710, 716, 739, 754, 765, 816, 860, 867, 872, 897, 904, 919, 934, 948, 979, 986, 1009, 1079, 1139, 1162, 1180, 1186, 1191, 1216, 1259, 1264, 1273, 1293, 1295, 1328, 1356, 1390, 1394, 1420, 1424, 1450, 1487, 1510, 1515, 1527, 1596, 1646, 1691, 1702, 2706, 3028, 3083, 3104, 3151, 3165, 3199, 3221, 3232, 3834, 3838
Zero-point energy: 141.3 kcal/mol
Entropy at 298.15 K (vibrations below 60 cm^-1 counted as 60): 653.2 J/(mol K)
Rotational constants (GHz): 0.284, 0.224, 0.186

COc1cc(C(F)(F)F)cc2scnc12, C9H6F3NOS:

21
C9H6F3NOS
H 2.47 0.98 1.85
H 1.90 -0.55 2.57
H 1.82 0.96 3.51
C 0.88 -0.32 0.01
O 0.41 0.82 2.09
H -1.21 -0.78 -2.66
C 1.36 -1.48 -2.13
C 1.73 0.52 2.52
C -1.69 0.25 -0.81
C 0.41 -0.73 -1.26
F 0.82 -1.82 -3.31
F 1.77 -2.62 -1.55
C -0.87 -0.46 -1.69
F 2.47 -0.77 -2.39
N -2.19 1.36 1.21
C -1.26 0.67 0.45
S -3.33 0.75 -1.03
C 0.06 0.38 0.87
H -4.17 1.95 0.93
C -3.29 1.46 0.55
H 1.90 -0.56 0.28

Vibrational wavenumbers, cm⁻¹: 14, 86, 89, 134, 164, 198, 199, 248, 282, 298, 320, 382, 383, 447, 516, 518, 556, 564, 588, 617, 684, 701, 707, 765, 794, 836, 847, 860, 876, 907, 947, 1091, 1110, 1175, 1182, 1207, 1214, 1224, 1238, 1293, 1324, 1355, 1383, 1444, 1485, 1498, 1508, 1508, 1518, 1621, 1655, 3027, 3098, 3168, 3224, 3227, 3230
Zero-point energy: 88.0 kcal/mol
Entropy at 298.15 K (vibrations below 60 cm^-1 counted as 60): 465.8 J/(mol K)
Rotational constants (GHz): 0.765, 0.401, 0.276